Enthalpies of isomers, computed (gas phase, 298.15 K, ±1 kJ/mol)

C8H6Cl2O:

| isomer | relative enthalpy (kJ/mol) |
| --- | --- |
| Clc1ccc([C@@H]2O[C@H]2Cl)cc1 | 0.0 |
| Clc1ccc([C@@H]2O[C@@H]2Cl)cc1 | 3.3 |

C10H18O:

| isomer | relative enthalpy (kJ/mol) |
| --- | --- |
| C1CC[C@@H]2CCC[C@H]2COC1 | 0.0 |
| C1CC[C@@H]2CCC[C@@H]2COC1 | 4.5 |

C11H17F3Si:

| isomer | relative enthalpy (kJ/mol) |
| --- | --- |
| C#CC[Si](C)(C)[C@@H]1CC[C@H](C(F)(F)F)C1 | 0.0 |
| C#CC[Si](C)(C)[C@@H]1CC[C@@H](C(F)(F)F)C1 | 1.1 |

C15H21N3OS3:

| isomer | relative enthalpy (kJ/mol) |
| --- | --- |
| S[C@@H]1CO[C@@H](SCc2cccc(/C=N/[C@@H]3NCCCS3)n2)C1 | 0.0 |
| S[C@@H]1CO[C@@H](SCc2cccc(/C=N\[C@H]3NCCCS3)n2)C1 | 17.3 |
| S[C@@H]1CO[C@@H](SCc2cccc(/C=N\[C@@H]3NCCCS3)n2)C1 | 22.6 |